**Conformers of N#C[C@H]1[C@@H](C(F)F)CCCO[C@H]1C(F)(F)F, calculated (gas phase, atoms numbered as in the SMILES, hydrogens last, machine-learned potential, ±0.4 kJ/mol)**

conformer	shape	ΔE (kJ/mol)
1	C3-C4-C5-F6 -171°; O11-C12-C13-F14 180°	0.0
2	C3-C4-C5-F6 -174°; O11-C12-C13-F14 58°	2.4
3	C3-C4-C5-F6 -171°; O11-C12-C13-F14 56°	6.5
4	C3-C4-C5-F6 -170°; O11-C12-C13-F14 -58°	9.4
5	C3-C4-C5-F6 64°; O11-C12-C13-F14 67°	13.6